Conformers of C=C([C@@H]1CC[C@H](NC(C)=O)[C@@H](F)c2occc2N1)[N+](=O)[O-], computed (gas phase, atoms numbered as in the SMILES, hydrogens last, machine-learned potential, ±0.1 kcal/mol)

conformer,shape,energy above the lowest (kcal/mol)
1,C1-C2-C3-C4 -108°; C5-C6-N7-C8 157°; C6-N7-C8-C9 178°; C1-C2-N19-O20 2°; hydrogen bond N18-H···O21 2.19 Å,0.00
2,C1-C2-C3-C4 -113°; C5-C6-N7-C8 83°; C6-N7-C8-C9 -179°; C1-C2-N19-O20 -175°; hydrogen bond N18-H···O20 2.19 Å,0.49
3,C1-C2-C3-C4 15°; C5-C6-N7-C8 76°; C6-N7-C8-C9 168°; C1-C2-N19-O20 -3°; hydrogen bond N18-H···O21 2.26 Å,0.61
4,C1-C2-C3-C4 -114°; C5-C6-N7-C8 144°; C6-N7-C8-C9 171°; C1-C2-N19-O20 -175°; hydrogen bond N18-H···O20 2.19 Å,0.84
5,C1-C2-C3-C4 93°; C5-C6-N7-C8 159°; C6-N7-C8-C9 176°; C1-C2-N19-O20 10°,2.15